Calculated bond strengths (gas phase, 298.15 K, some bonds left out, machine-learned potential, ±0.4 kcal/mol):

NN1CCOC(Br)C1

bond,radicals formed,bond dissociation enthalpy (kcal/mol)
N-N,[NH2] + BrC1C[N]CCO1,64.3
C-Br,NN1C[CH]OCC1 + [Br],69.7
N-H,[NH]N1CCOC(Br)C1 + [H],82.3
C-H,NN1[CH]COC(Br)C1 + [H],93.6
C-H,NN1CCO[C](Br)C1 + [H],97.6
C-H,NN1C[CH]OC(Br)C1 + [H],99.9

CC(=O)CC(=O)O

bond,radicals formed,bond dissociation enthalpy (kcal/mol)
C-C,C[C]=O + [CH2]C(=O)O,78.1
C-C,[CH2]C(C)=O + O=[C]O,85.4
C-C,[CH3] + O=[C]CC(=O)O,86.0
C-H,CC(=O)[CH]C(=O)O + [H],91.2
C-H,[CH2]C(=O)CC(=O)O + [H],96.6
C-O,CC(=O)C[C]=O + [OH],109.2
O-H,CC(=O)CC([O])=O + [H],110.7

N#CCCO[SiH3]

bond,radicals formed,bond dissociation enthalpy (kcal/mol)
C-C,[CH2]C#N + [CH2]O[SiH3],80.6
Si-H,N#CCCO[SiH2] + [H],93.2
C-H,N#C[CH]CO[SiH3] + [H],94.5
C-H,N#CC[CH]O[SiH3] + [H],96.6
C-O,[CH2]CC#N + [O][SiH3],96.9
O-Si,N#CCC[O] + [SiH3],112.6
C-C,[C]#N + [CH2]CO[SiH3],121.1

CC(C)(CCN)C1CC1

bond,radicals formed,bond dissociation enthalpy (kcal/mol)
C-C,[CH2]C(C)(C)C1CC1 + [CH2]N,81.7
C-C,C[C](C)C1CC1 + [CH2]CN,83.6
C-C,[CH3] + C[C](CCN)C1CC1,83.9
C-N,[CH2]CC(C)(C)C1CC1 + [NH2],84.6
C-H,CC(C)(C[CH]N)C1CC1 + [H],91.3
C-C,C[C](C)CCN + [CH]1CC1,94.1
N-H,CC(C)(CC[NH])C1CC1 + [H],99.4
C-H,CC(C)([CH]CN)C1CC1 + [H],99.4
C-H,[CH2]C(C)(CCN)C1CC1 + [H],101.3
C-H,CC(C)(CCN)[C]1CC1 + [H],105.4
C-H,CC(C)(CCN)C1[CH]C1 + [H],108.1

CC(=CCN)CO

bond,radicals formed,bond dissociation enthalpy (kcal/mol)
C-N,[CH2]C=C(C)CO + [NH2],71.3
C-H,CC([CH]O)=CCN + [H],77.4
C-H,CC(=C[CH]N)CO + [H],79.1
C-O,[CH2]C(C)=CCN + [OH],81.9
C-H,[CH2]C(=CCN)CO + [H],87.1
C-C,[CH]=C(C)CO + [CH2]N,94.8
C-C,C[C]=CCN + [CH2]O,96.3
C-C,[CH3] + NCC=[C]CO,98.4
N-H,CC(=CC[NH])CO + [H],100.6
O-H,CC(=CCN)C[O] + [H],107.0
C-H,CC(=[C]CN)CO + [H],107.8

CCNS(=O)(=O)CS

bond,radicals formed,bond dissociation enthalpy (kcal/mol)
C-S,CCN[S](=O)=O + [CH2]S,67.5
N-S,CC[NH] + O=[S](=O)CS,76.3
C-S,[CH2]S(=O)(=O)NCC + [SH],76.9
C-C,[CH3] + [CH2]NS(=O)(=O)CS,85.6
S-H,CCNS(=O)(=O)C[S] + [H],88.9
C-N,[CH2]C + [NH]S(=O)(=O)CS,90.5
C-H,CCNS(=O)(=O)[CH]S + [H],92.7
C-H,C[CH]NS(=O)(=O)CS + [H],94.1
N-H,CC[N]S(=O)(=O)CS + [H],102.1
C-H,[CH2]CNS(=O)(=O)CS + [H],103.0

OCC1CCC(F)CC1

bond,radicals formed,bond dissociation enthalpy (kcal/mol)
C-C,[CH2]O + FC1CC[CH]CC1,86.1
C-O,[OH] + [CH2]C1CCC(F)CC1,94.3
C-H,O[CH]C1CCC(F)CC1 + [H],95.3
C-H,OC[C]1CCC(F)CC1 + [H],97.8
C-H,OCC1CC[C](F)CC1 + [H],98.4
C-H,OCC1[CH]CC(F)CC1 + [H],99.2
C-H,OCC1C[CH]C(F)CC1 + [H],100.0
O-H,[O]CC1CCC(F)CC1 + [H],104.6
C-F,OCC1CC[CH]CC1 + [F],115.6

Nc1ncccn1

bond,radicals formed,bond dissociation enthalpy (kcal/mol)
N-H,[NH]c1ncccn1 + [H],104.2
C-H,Nc1n[c]ccn1 + [H],106.4
C-N,[NH2] + [c]1ncccn1,111.3
C-H,Nc1nc[c]cn1 + [H],115.8